Computed proton affinities (isolated molecules, 298.15 K, machine-learned potential, ±0.5 kcal/mol)

COS(=O)(=O)OCC#N:

| ion formed | atom | proton affinity (kcal/mol) |
| --- | --- | --- |
| COS(=O)(=O)OCC#[NH+] | N | 181.7 |
| COS(=O)(=[OH+])OCC#N | O | 176.6 |
| C[OH+]S(=O)(=O)OCC#N | O | 166.4 |
| COS(=O)(=O)[OH+]CC#N | O | 159.3 |

COS(=O)(=O)OCCF:

| ion formed | atom | proton affinity (kcal/mol) |
| --- | --- | --- |
| COS(=O)(=[OH+])OCCF | O | 188.0 |
| C[OH+]S(=O)(=O)OCCF | O | 176.6 |
| COS(=O)(=O)[OH+]CCF | O | 169.8 |

COS(=O)(=O)OCCN:

| ion formed | atom | proton affinity (kcal/mol) |
| --- | --- | --- |
| COS(=O)(=O)OCC[NH3+] | N | 220.8 |

COS(=O)(=O)OCCO:

| ion formed | atom | proton affinity (kcal/mol) |
| --- | --- | --- |
| COS(=O)(=O)OCC[OH2+] | O | 197.8 |
| COS(=O)(=[OH+])OCCO | O | 197.8 |
| C[OH+]S(=O)(=O)OCCO | O | 187.2 |
| COS(=O)(=O)[OH+]CCO | O | 176.8 |

COS(=O)(=O)OCCl:

| ion formed | atom | proton affinity (kcal/mol) |
| --- | --- | --- |
| COS(=O)(=[OH+])OCCl | O | 180.2 |
| C[OH+]S(=O)(=O)OCCl | O | 168.3 |
| COS(=O)(=O)[OH+]CCl | O | 164.1 |

COS(=O)(=O)OCF:

| ion formed | atom | proton affinity (kcal/mol) |
| --- | --- | --- |
| COS(=O)(=[OH+])OCF | O | 178.5 |
| C[OH+]S(=O)(=O)OCF | O | 166.6 |
| COS(=O)(=O)[OH+]CF | O | 163.3 |

COS(=O)(=O)OCN:

| ion formed | atom | proton affinity (kcal/mol) |
| --- | --- | --- |
| COS(=O)(=O)OC[NH3+] | N | 207.7 |

COS(=O)(=O)OCO:

| ion formed | atom | proton affinity (kcal/mol) |
| --- | --- | --- |
| COS(=O)(=[OH+])OCO | O | 185.0 |
| COS(=O)(=O)OC[OH2+] | O | 180.3 |
| C[OH+]S(=O)(=O)OCO | O | 174.0 |

COS(=O)(=O)OCSC:

| ion formed | atom | proton affinity (kcal/mol) |
| --- | --- | --- |
| COS(=O)(=[OH+])OCSC | O | 191.4 |
| COS(=O)(=O)OC[SH+]C | S | 191.3 |
| C[OH+]S(=O)(=O)OCSC | O | 174.5 |

C#CCOS(C)(=O)=O:

| ion formed | atom | proton affinity (kcal/mol) |
| --- | --- | --- |
| C#CCOS(C)(=O)=[OH+] | O | 191.0 |
| C#CC[OH+]S(C)(=O)=O | O | 175.0 |

C=C(C)COS(C)(=O)=O:

| ion formed | atom | proton affinity (kcal/mol) |
| --- | --- | --- |
| C=C(C)COS(C)(=O)=[OH+] | O | 194.8 |
| C=C(C)C[OH+]S(C)(=O)=O | O | 179.6 |

C=CCOS(C)(=O)=O:

| ion formed | atom | proton affinity (kcal/mol) |
| --- | --- | --- |
| C=CCOS(C)(=O)=[OH+] | O | 193.5 |
| C=CC[OH+]S(C)(=O)=O | O | 178.9 |